# Vibrations (calculated, isolated molecules, harmonic)

## CCN1CC[C@@H](C=O)C[C@@]2(C#N)CC[C@@H]12, C12H18N2O

Vibrational wavenumbers, cm⁻¹: 50, 58, 90, 116, 120, 135, 164, 189, 199, 224, 260, 298, 316, 321, 356, 395, 401, 430, 503, 525, 544, 577, 619, 688, 768, 787, 802, 812, 852, 866, 911, 942, 961, 969, 970, 982, 1019, 1043, 1075, 1086, 1108, 1127, 1139, 1152, 1165, 1190, 1207, 1227, 1250, 1262, 1268, 1273, 1294, 1309, 1317, 1327, 1338, 1342, 1378, 1394, 1400, 1406, 1415, 1429, 1431, 1473, 1483, 1488, 1492, 1500, 1504, 1514, 1517, 1778, 2276, 2914, 2944, 2948, 2973, 2996, 3024, 3044, 3056, 3071, 3075, 3077, 3082, 3090, 3105, 3120, 3128, 3134, 3148
Zero-point energy: 7.782 eV
Entropy at 298.15 K (vibrations below 60 cm^-1 counted as 60): 503.0 J/(mol K)
Rotational constants (GHz): 0.713, 0.523, 0.394

## CCN1CC[C@@H](C=O)C[C@@]2(C#N)CC[C@H]12, C12H18N2O

Vibrational wavenumbers, cm⁻¹: 32, 50, 82, 103, 122, 139, 190, 193, 221, 250, 279, 295, 306, 326, 365, 389, 406, 454, 510, 537, 551, 621, 650, 684, 720, 770, 803, 817, 844, 880, 908, 936, 950, 973, 978, 991, 1018, 1046, 1077, 1081, 1108, 1130, 1137, 1163, 1176, 1192, 1200, 1214, 1245, 1254, 1266, 1269, 1276, 1301, 1330, 1334, 1349, 1369, 1382, 1390, 1396, 1404, 1421, 1428, 1434, 1486, 1490, 1496, 1499, 1501, 1505, 1508, 1521, 1780, 2280, 2900, 2913, 2922, 2930, 3012, 3039, 3048, 3057, 3072, 3081, 3084, 3102, 3105, 3108, 3125, 3132, 3138, 3152
Zero-point energy: 7.793 eV
Entropy at 298.15 K (vibrations below 60 cm^-1 counted as 60): 499.1 J/(mol K)
Rotational constants (GHz): 0.711, 0.573, 0.454

## CCN1CC[C@@H](C=O)C[C@]2(C#N)CC[C@@H]12, C12H18N2O

Vibrational wavenumbers, cm⁻¹: 47, 56, 80, 108, 120, 154, 174, 205, 223, 228, 272, 291, 301, 320, 358, 387, 404, 424, 502, 518, 556, 621, 640, 699, 734, 778, 808, 819, 848, 884, 911, 920, 949, 966, 986, 1012, 1017, 1058, 1079, 1089, 1111, 1129, 1147, 1156, 1167, 1193, 1206, 1216, 1241, 1247, 1260, 1269, 1290, 1302, 1327, 1328, 1338, 1344, 1381, 1383, 1399, 1405, 1422, 1428, 1430, 1486, 1491, 1498, 1499, 1501, 1505, 1508, 1522, 1781, 2282, 2890, 2904, 2908, 2924, 2989, 3028, 3048, 3059, 3074, 3079, 3085, 3092, 3100, 3110, 3125, 3133, 3140, 3152
Zero-point energy: 7.785 eV
Entropy at 298.15 K (vibrations below 60 cm^-1 counted as 60): 501.0 J/(mol K)
Rotational constants (GHz): 0.851, 0.472, 0.381